## Conformers of Nc1ccc(/C=N\OC(=O)CCCl)cc1 (calculated, gas phase, atoms numbered as in the SMILES, hydrogens last, ±0.004 eV)

conformer	shape	ΔE (eV)
1	H16-N1-C2-C3 159°; C4-C5-C6-N7 -1°; C6-N7-O8-C9 -179°; N7-O8-C9-O10 -180°; O8-C9-C11-C12 180°	0.000
2	H16-N1-C2-C3 -159°; C4-C5-C6-N7 -1°; C6-N7-O8-C9 -180°; N7-O8-C9-O10 176°; O8-C9-C11-C12 -171°	0.038
3	H16-N1-C2-C3 159°; C4-C5-C6-N7 -1°; C6-N7-O8-C9 -177°; N7-O8-C9-O10 -178°; O8-C9-C11-C12 -79°	0.056
4	H16-N1-C2-C3 159°; C4-C5-C6-N7 -176°; C6-N7-O8-C9 178°; N7-O8-C9-O10 0°; O8-C9-C11-C12 179°	0.060
5	H16-N1-C2-C3 -24°; C4-C5-C6-N7 176°; C6-N7-O8-C9 174°; N7-O8-C9-O10 -5°; O8-C9-C11-C12 148°	0.079